Bond lengths and angles (calculated, isolated molecules, atoms numbered as in the SMILES, hydrogens last)

**Oc1ccnc2ncccc12**

bond: length (Å)
O1-C2: 1.354
C2:C3: 1.369
C3:C4: 1.411
C4:N5: 1.312
N5:C6: 1.360
C6:N7: 1.359
N7:C8: 1.313
C8:C9: 1.413
C9:C10: 1.368
C10:C11: 1.411
C11:C2: 1.416
C11:C6: 1.417

angle: value (degrees)
O1-C2-C3: 124.2
O1-C2-C11: 116.8
C3-C2-C11: 119.0
C2-C3-C4: 118.2
C3-C4-N5: 125.3
C4-N5-C6: 116.8
N5-C6-N7: 115.6
N5-C6-C11: 122.8
N7-C6-C11: 121.6
C6-N7-C8: 117.7
N7-C8-C9: 124.7
C8-C9-C10: 118.5
C9-C10-C11: 118.3
C10-C11-C2: 123.0

**C[C@@](Cl)(c1cc2c(cc1S(N)(=O)=O)CCO2)[Si](C)(C)C**

bond: length (Å)
C1-C2: 1.526
C2-Cl3: 1.841
C2-C4: 1.532
C4:C5: 1.405
C5:C6: 1.378
C6:C7: 1.383
C7:C8: 1.374
C8:C9: 1.407
C9-S10: 1.781
S10-N11: 1.648
S10=O12: 1.428
S10=O13: 1.429
C7-C14: 1.504
C14-C15: 1.537
C15-O16: 1.449
C2-Si17: 1.934
Si17-C18: 1.861
Si17-C19: 1.866
Si17-C20: 1.866
C9:C4: 1.423
O16-C6: 1.354

angle: value (degrees)
C1-C2-Cl3: 102.3
C1-C2-C4: 118.5
C1-C2-Si17: 111.8
Cl3-C2-C4: 108.4
Cl3-C2-Si17: 103.8
C4-C2-Si17: 110.6
C2-C4-C5: 115.0
C2-C4-C9: 128.2
C5-C4-C9: 116.7
C4-C5-C6: 120.9
C5-C6-C7: 122.3
C5-C6-O16: 124.2
C7-C6-O16: 113.5
C6-C7-C8: 118.6

**C[C@@H]1[C@H](O)Cc2ncoc2[C@@H]1[N+](=O)[O-]**

bond: length (Å)
C1-C2: 1.522
C2-C3: 1.542
C3-O4: 1.411
C3-C5: 1.534
C5-C6: 1.485
C6:N7: 1.391
N7:C8: 1.291
C8:O9: 1.353
O9:C10: 1.367
C10-C11: 1.467
C11-N12: 1.524
N12=O13: 1.224
N12-O14: 1.216
C11-C2: 1.548
C10:C6: 1.347

angle: value (degrees)
C1-C2-C3: 111.6
C1-C2-C11: 112.0
C3-C2-C11: 114.2
C2-C3-O4: 112.8
C2-C3-C5: 112.5
O4-C3-C5: 111.6
C3-C5-C6: 109.3
C5-C6-N7: 127.6
C5-C6-C10: 123.7
N7-C6-C10: 108.7
C6-N7-C8: 103.8
N7-C8-O9: 115.5
C8-O9-C10: 103.1
O9-C10-C11: 123.0

**C[C@@H]1[C@H](O)Cc2ncoc2[C@H]1[N+](=O)[O-]**

bond: length (Å)
C1-C2: 1.521
C2-C3: 1.531
C3-O4: 1.422
C3-C5: 1.532
C5-C6: 1.485
C6:N7: 1.391
N7:C8: 1.291
C8:O9: 1.355
O9:C10: 1.364
C10-C11: 1.473
C11-N12: 1.512
N12=O13: 1.220
N12-O14: 1.220
C11-C2: 1.539
C10:C6: 1.344

angle: value (degrees)
C1-C2-C3: 111.8
C1-C2-C11: 111.1
C3-C2-C11: 110.4
C2-C3-O4: 106.2
C2-C3-C5: 112.5
O4-C3-C5: 111.6
C3-C5-C6: 108.8
C5-C6-N7: 127.7
C5-C6-C10: 123.3
N7-C6-C10: 108.9
C6-N7-C8: 103.6
N7-C8-O9: 115.4
C8-O9-C10: 103.2
O9-C10-C11: 123.8

**C[C@H]1[C@H](O)Cc2ncoc2[C@@H]1[N+](=O)[O-]**

bond: length (Å)
C1-C2: 1.526
C2-C3: 1.540
C3-O4: 1.414
C3-C5: 1.534
C5-C6: 1.485
C6:N7: 1.391
N7:C8: 1.291
C8:O9: 1.353
O9:C10: 1.367
C10-C11: 1.467
C11-N12: 1.524
N12=O13: 1.222
N12-O14: 1.216
C11-C2: 1.545
C10:C6: 1.348

angle: value (degrees)
C1-C2-C3: 111.4
C1-C2-C11: 109.0
C3-C2-C11: 112.7
C2-C3-O4: 111.6
C2-C3-C5: 113.0
O4-C3-C5: 111.5
C3-C5-C6: 108.9
C5-C6-N7: 127.6
C5-C6-C10: 123.6
N7-C6-C10: 108.8
C6-N7-C8: 103.7
N7-C8-O9: 115.5
C8-O9-C10: 103.2
O9-C10-C11: 123.2